Proton affinities (computed, gas phase, 298.15 K, from a machine-learned potential, ±2 kJ/mol)

O=P(O)(O)OC=CC1CO1:

ion formed	atom	proton affinity (kJ/mol)
OP(O)(=[OH+])OC=CC1CO1	O	881.4
O=P(O)(O)OC=CC1C[OH+]1	O	816.3

Cc1cc(N(C)C2(Br)CC(Br)C(S)(CN)S2)cc(S(N)(=O)=O)c1:

ion formed	atom	proton affinity (kJ/mol)
Cc1cc(N(C)C2(Br)CC(Br)C(S)(C[NH3+])S2)cc(S(N)(=O)=O)c1	N	969.3
Cc1cc([NH+](C)C2(Br)CC(Br)C(S)(CN)S2)cc(S(N)(=O)=O)c1	N	931.9
Cc1cc(N(C)C2(Br)CC(Br)C([SH2+])(CN)S2)cc(S(N)(=O)=O)c1	S	845.8
Cc1cc(N(C)C2(Br)CC(Br)C(S)(CN)[SH+]2)cc(S(N)(=O)=O)c1	S	839.9

C=CC(NC=Cc1ccc(Cl)cc1)[N+](=O)[O-]:

ion formed	atom	proton affinity (kJ/mol)
C=CC([NH2+]C=Cc1ccc(Cl)cc1)[N+](=O)[O-]	N	853.3

C=CCC=Cc1cccc(C=O)c1:

ion formed	atom	proton affinity (kJ/mol)
C=CCC=Cc1cccc(C=[OH+])c1	O	849.6

Fc1ccc2ccc(Br)cc2n1:

ion formed	atom	proton affinity (kJ/mol)
Fc1ccc2ccc(Br)cc2[nH+]1	N	897.4